# Vibrations, computed (isolated molecules, harmonic)

## O=C(O)CC[C@H](Cl)C(F)F, C5H7ClF2O2

Vibrational wavenumbers, cm⁻¹: 37, 45, 71, 98, 173, 212, 261, 304, 358, 403, 474, 510, 542, 584, 627, 661, 747, 832, 890, 994, 1044, 1092, 1120, 1130, 1165, 1171, 1212, 1252, 1281, 1319, 1342, 1384, 1408, 1436, 1442, 1468, 1480, 1814, 3055, 3069, 3098, 3107, 3117, 3135, 3773
Zero-point energy: 3.393 eV
Entropy at 298.15 K (vibrations below 60 cm^-1 counted as 60): 429.1 J/(mol K)
Rotational constants (GHz): 1.735, 0.636, 0.538

## C[C@H](CC1CCC1)OC(=O)Cc1ccc(N)cc1, C15H21NO2

Vibrational wavenumbers, cm⁻¹: 21, 30, 45, 57, 69, 85, 128, 147, 158, 193, 203, 246, 267, 279, 286, 332, 363, 389, 398, 415, 419, 431, 476, 518, 559, 626, 635, 652, 669, 710, 743, 762, 798, 817, 829, 836, 843, 869, 871, 910, 914, 939, 952, 961, 964, 973, 980, 1000, 1027, 1034, 1035, 1093, 1104, 1143, 1149, 1158, 1162, 1193, 1200, 1205, 1226, 1234, 1255, 1265, 1271, 1282, 1294, 1299, 1306, 1313, 1344, 1350, 1359, 1380, 1385, 1420, 1425, 1472, 1478, 1478, 1482, 1489, 1497, 1509, 1517, 1558, 1633, 1657, 1674, 1785, 3024, 3040, 3044, 3052, 3063, 3072, 3076, 3078, 3086, 3104, 3108, 3126, 3129, 3139, 3144, 3168, 3169, 3184, 3187, 3564, 3666
Zero-point energy: 9.183 eV
Entropy at 298.15 K (vibrations below 60 cm^-1 counted as 60): 564.5 J/(mol K)
Rotational constants (GHz): 0.531, 0.386, 0.274

## CC(C)[C@H]1CC[C@H]2C[C@@H](/N=N/[C@@H]3CN3)[C@H]2N1, C12H22N4

Vibrational wavenumbers, cm⁻¹: 26, 44, 61, 70, 119, 131, 168, 172, 204, 222, 251, 263, 287, 326, 340, 354, 408, 435, 447, 480, 492, 540, 560, 614, 649, 682, 743, 787, 826, 838, 883, 885, 905, 926, 928, 933, 952, 958, 968, 972, 983, 1001, 1038, 1055, 1064, 1074, 1107, 1116, 1119, 1142, 1152, 1169, 1183, 1192, 1210, 1213, 1226, 1236, 1244, 1266, 1273, 1282, 1293, 1302, 1322, 1333, 1349, 1360, 1367, 1377, 1386, 1390, 1398, 1401, 1406, 1422, 1482, 1492, 1493, 1496, 1499, 1503, 1506, 1518, 1527, 1588, 2984, 3016, 3018, 3024, 3032, 3034, 3046, 3059, 3061, 3068, 3073, 3075, 3104, 3105, 3112, 3121, 3130, 3137, 3174, 3237, 3502, 3528
Zero-point energy: 9.240 eV
Entropy at 298.15 K (vibrations below 60 cm^-1 counted as 60): 527.1 J/(mol K)
Rotational constants (GHz): 0.784, 0.289, 0.233

## O[C@H](CC1CCC1)c1ccc(F)cc1, C12H15FO

Vibrational wavenumbers, cm⁻¹: 33, 41, 60, 111, 125, 163, 191, 248, 290, 328, 343, 383, 417, 423, 454, 477, 557, 572, 640, 647, 730, 749, 779, 794, 833, 844, 856, 902, 923, 939, 959, 966, 983, 987, 1012, 1033, 1061, 1086, 1115, 1121, 1148, 1174, 1199, 1210, 1232, 1251, 1259, 1264, 1268, 1271, 1291, 1295, 1318, 1319, 1336, 1383, 1404, 1416, 1453, 1482, 1488, 1492, 1518, 1551, 1645, 1658, 3000, 3028, 3043, 3048, 3056, 3068, 3079, 3105, 3115, 3131, 3176, 3192, 3216, 3216, 3834
Zero-point energy: 6.683 eV
Entropy at 298.15 K (vibrations below 60 cm^-1 counted as 60): 474.4 J/(mol K)
Rotational constants (GHz): 1.087, 0.382, 0.326

## FC(F)(F)OCn1cc(OC(F)(F)F)cn1, C6H4F6N2O2

Vibrational wavenumbers, cm⁻¹: 14, 18, 31, 59, 70, 95, 139, 203, 298, 309, 362, 371, 404, 444, 488, 502, 550, 600, 622, 633, 640, 665, 674, 697, 759, 793, 824, 858, 878, 915, 991, 1044, 1061, 1094, 1188, 1204, 1220, 1220, 1234, 1262, 1296, 1308, 1316, 1392, 1418, 1436, 1447, 1488, 1506, 1626, 3116, 3186, 3271, 3279
Zero-point energy: 3.256 eV
Entropy at 298.15 K (vibrations below 60 cm^-1 counted as 60): 497.2 J/(mol K)
Rotational constants (GHz): 1.625, 0.206, 0.205

## C=C(C)[C@H](CO)CCC#N, C8H13NO

Vibrational wavenumbers, cm⁻¹: 50, 65, 92, 117, 126, 181, 206, 231, 287, 339, 355, 370, 423, 430, 488, 553, 612, 735, 747, 792, 932, 935, 950, 968, 1009, 1028, 1066, 1084, 1096, 1108, 1120, 1198, 1214, 1266, 1313, 1321, 1335, 1369, 1378, 1399, 1419, 1435, 1459, 1478, 1490, 1498, 1512, 1524, 1695, 2298, 3003, 3035, 3037, 3051, 3064, 3089, 3095, 3097, 3113, 3132, 3139, 3229, 3798
Zero-point energy: 5.392 eV
Entropy at 298.15 K (vibrations below 60 cm^-1 counted as 60): 444.3 J/(mol K)
Rotational constants (GHz): 2.182, 0.680, 0.596